Heats of reaction (calculated, isolated molecules, 298.15 K, ±3 kJ/mol):

{"reaction": "CC(=O)c1cccnc1Cl + CO -> COC(C)(O)c1cccnc1Cl", "type": "addition of methanol to the carbonyl group", "heat_of_reaction_kj_per_mol": -38, "delta_g_kj_per_mol": 18}
{"reaction": "C#CCC(C)O[N+](=O)[O-] + ClCl -> C#CCC(CCl)O[N+](=O)[O-] + Cl", "type": "chlorination of a saturated carbon", "heat_of_reaction_kj_per_mol": -108, "delta_g_kj_per_mol": -105}